# C46 fullerenes with a closed shell (machine-learned potential, ±0.17 eV), calculated

cage        pairs of pentagons that share an edge  roundness (shortest over longest axis)  energy above the lowest C46 cage with a closed shell (eV)
C46 no. 36  11                                     0.76                                    2.64
C46 no. 74  10                                     0.77                                    1.69
C46 no. 32  11                                     0.74                                    3.12
C46 no. 27  11                                     0.70                                    3.71
C46 no. 97  10                                     0.73                                    2.14
C46 no. 87  10                                     0.84                                    1.91
C46 no. 83  11                                     0.74                                    3.04
C46 no. 24  11                                     0.71                                    2.81
C46 no. 44  11                                     0.71                                    2.80
C46 no. 19  12                                     0.64                                    3.99
C46 no. 52  12                                     0.72                                    3.63

* * *

# C60 fullerenes with a closed shell (from a machine-learned potential, ±4 kcal/mol)

| cage | pairs of pentagons that share an edge | roundness (shortest over longest axis) | energy above the lowest C60 cage with a closed shell (kcal/mol) |
| --- | --- | --- | --- |
| C60 no. 1193 | 8 | 0.62 | 206.5 |
| C60 no. 255 | 11 | 0.61 | 293.5 |
| C60 no. 326 | 10 | 0.62 | 230.0 |
| C60 no. 567 | 9 | 0.66 | 221.7 |
| C60 no. 1658 | 7 | 0.82 | 161.1 |
| C60 no. 14 | 13 | 0.50 | 300.9 |
| C60 no. 449 | 9 | 0.65 | 194.9 |
| C60 no. 1631 | 5 | 0.80 | 111.1 |